Electron affinities of radicals, calculated (isolated molecules, 298.15 K, from a machine-learned potential, ±0.6 kcal/mol)

radical: anion | electron affinity (kcal/mol)
COC(=O)c1cccc(C(=O)[N]CSC)c1: COC(=O)c1cccc(C(=O)[N-]CSC)c1 | 75.1
COC(=O)c1cccc(C(=O)[N]C[N+](=O)[O-])c1: COC(=O)c1cccc(C(=O)[N-]C[N+](=O)[O-])c1 | 88.6
COC[N]C(=O)c1cccc(-c2ccccc2)c1: COC[N-]C(=O)c1cccc(-c2ccccc2)c1 | 72.7
COC[N]C(=O)c1cccc(Br)c1: COC[N-]C(=O)c1cccc(Br)c1 | 76.7